# Conformers (calculated, isolated molecules, atoms numbered as in the SMILES, hydrogens last, machine-learned potential, ±0.4 kJ/mol)

## C#CCC(=O)C(=O)CCC=C

{"conformer": "1", "shape": "C2-C3-C4-O5 1°; C3-C4-C6-O7 -3°; C4-C6-C8-C9 -180°; C6-C8-C9-C10 -179°; C8-C9-C10-C11 -118°", "energy_above_the_lowest_kj_per_mol": 0.00}
{"conformer": "2", "shape": "C2-C3-C4-O5 0°; C3-C4-C6-O7 2°; C4-C6-C8-C9 -179°; C6-C8-C9-C10 -179°; C8-C9-C10-C11 0°", "energy_above_the_lowest_kj_per_mol": 0.03}
{"conformer": "3", "shape": "C2-C3-C4-O5 1°; C3-C4-C6-O7 -2°; C4-C6-C8-C9 -174°; C6-C8-C9-C10 68°; C8-C9-C10-C11 113°", "energy_above_the_lowest_kj_per_mol": 0.10}
{"conformer": "4", "shape": "C2-C3-C4-O5 -113°; C3-C4-C6-O7 23°; C4-C6-C8-C9 -174°; C6-C8-C9-C10 70°; C8-C9-C10-C11 115°", "energy_above_the_lowest_kj_per_mol": 0.74}
{"conformer": "5", "shape": "C2-C3-C4-O5 0°; C3-C4-C6-O7 1°; C4-C6-C8-C9 162°; C6-C8-C9-C10 -74°; C8-C9-C10-C11 113°", "energy_above_the_lowest_kj_per_mol": 0.80}

## C#CCC(=O)C(=O)COc1ccccc1

{"conformer": "1", "shape": "C2-C3-C4-O5 -121°; C3-C4-C6-O7 41°; C4-C6-C8-O9 53°; C6-C8-O9-C10 74°; C8-O9-C10-C11 3°", "energy_above_the_lowest_kj_per_mol": 0.00}
{"conformer": "2", "shape": "C2-C3-C4-O5 112°; C3-C4-C6-O7 -24°; C4-C6-C8-O9 -178°; C6-C8-O9-C10 76°; C8-O9-C10-C11 176°", "energy_above_the_lowest_kj_per_mol": 2.34}
{"conformer": "3", "shape": "C2-C3-C4-O5 1°; C3-C4-C6-O7 0°; C4-C6-C8-O9 179°; C6-C8-O9-C10 76°; C8-O9-C10-C11 0°", "energy_above_the_lowest_kj_per_mol": 2.87}
{"conformer": "4", "shape": "C2-C3-C4-O5 0°; C3-C4-C6-O7 0°; C4-C6-C8-O9 -180°; C6-C8-O9-C10 -180°; C8-O9-C10-C11 -180°", "energy_above_the_lowest_kj_per_mol": 3.42}
{"conformer": "5", "shape": "C2-C3-C4-O5 111°; C3-C4-C6-O7 -23°; C4-C6-C8-O9 175°; C6-C8-O9-C10 -76°; C8-O9-C10-C11 -2°", "energy_above_the_lowest_kj_per_mol": 3.90}

## C#CCC(=O)C(=O)CS

{"conformer": "1", "shape": "C2-C3-C4-O5 3°; C3-C4-C6-O7 -9°; C4-C6-C8-S9 -72°; C6-C8-S9-H15 78°", "energy_above_the_lowest_kj_per_mol": 0.00}
{"conformer": "2", "shape": "C2-C3-C4-O5 111°; C3-C4-C6-O7 -19°; C4-C6-C8-S9 -70°; C6-C8-S9-H15 78°", "energy_above_the_lowest_kj_per_mol": 1.73}
{"conformer": "3", "shape": "C2-C3-C4-O5 -105°; C3-C4-C6-O7 6°; C4-C6-C8-S9 -78°; C6-C8-S9-H15 77°", "energy_above_the_lowest_kj_per_mol": 2.85}
{"conformer": "4", "shape": "C2-C3-C4-O5 0°; C3-C4-C6-O7 0°; C4-C6-C8-S9 166°; C6-C8-S9-H15 33°", "energy_above_the_lowest_kj_per_mol": 4.40}
{"conformer": "5", "shape": "C2-C3-C4-O5 113°; C3-C4-C6-O7 -19°; C4-C6-C8-S9 165°; C6-C8-S9-H15 30°", "energy_above_the_lowest_kj_per_mol": 4.63}

## C#CCC(=O)C(=O)Cc1ccc(C#N)cc1

{"conformer": "1", "shape": "C2-C3-C4-O5 -111°; C3-C4-C6-O7 34°; C4-C6-C8-C9 73°; C6-C8-C9-C10 81°", "energy_above_the_lowest_kj_per_mol": 0.00}
{"conformer": "2", "shape": "C2-C3-C4-O5 0°; C3-C4-C6-O7 9°; C4-C6-C8-C9 80°; C6-C8-C9-C10 80°", "energy_above_the_lowest_kj_per_mol": 2.44}
{"conformer": "3", "shape": "C2-C3-C4-O5 2°; C3-C4-C6-O7 6°; C4-C6-C8-C9 81°; C6-C8-C9-C10 80°", "energy_above_the_lowest_kj_per_mol": 2.48}

## C#CCC(=O)C(=O)Cc1ccco1

{"conformer": "1", "shape": "C2-C3-C4-O5 -116°; C3-C4-C6-O7 38°; C4-C6-C8-C9 66°; C6-C8-C9-C10 -95°", "energy_above_the_lowest_kj_per_mol": 0.00}
{"conformer": "2", "shape": "C2-C3-C4-O5 0°; C3-C4-C6-O7 17°; C4-C6-C8-C9 73°; C6-C8-C9-C10 -93°", "energy_above_the_lowest_kj_per_mol": 1.73}
{"conformer": "3", "shape": "C2-C3-C4-O5 -119°; C3-C4-C6-O7 41°; C4-C6-C8-C9 75°; C6-C8-C9-C10 95°", "energy_above_the_lowest_kj_per_mol": 2.59}

## C#CCC(=O)C(=O)Cc1cccs1

{"conformer": "1", "shape": "C2-C3-C4-O5 116°; C3-C4-C6-O7 -36°; C4-C6-C8-C9 -70°; C6-C8-C9-C10 90°", "energy_above_the_lowest_kj_per_mol": 0.00}
{"conformer": "2", "shape": "C2-C3-C4-O5 -115°; C3-C4-C6-O7 36°; C4-C6-C8-C9 74°; C6-C8-C9-C10 82°", "energy_above_the_lowest_kj_per_mol": 1.83}
{"conformer": "3", "shape": "C2-C3-C4-O5 0°; C3-C4-C6-O7 16°; C4-C6-C8-C9 75°; C6-C8-C9-C10 -94°", "energy_above_the_lowest_kj_per_mol": 1.96}
{"conformer": "4", "shape": "C2-C3-C4-O5 -104°; C3-C4-C6-O7 3°; C4-C6-C8-C9 -83°; C6-C8-C9-C10 92°", "energy_above_the_lowest_kj_per_mol": 5.44}